Tautomeric equilibria, calculated (gas phase, 298.15 K, ±0.3 to 0.9 kcal/mol):

tautomer A: tautomer B, ΔH (A to B) (kcal/mol), ΔG (A to B) (kcal/mol)
- CC(=O)c1[nH]cc2ccccc12: C=C(O)C1N=Cc2ccccc21, 22.2, 22.2
- CC(=O)c1[nH]cc2ccccc12: CC(=O)C1N=Cc2ccccc21, 9.8, 9.3
- CC(=O)c1[nH]cc2ccccc12: C=C(O)c1[nH]cc2ccccc12, 16.3, 16.4
- COC(=O)C1CCCCC1CO: COC(O)=C1CCCCC1CO, 26.8, 26.9
- CC(=O)Oc1cscc1C(C)C: C=C(O)Oc1cscc1C(C)C, 26.2, 26.7
- CNc1c(Br)c(C(Nc2nc[nH]n2)OC)c2nn[nH]c2c1F: CNc1c(Br)c(C(N=c2nc[nH][nH]2)OC)c2[nH]nnc2c1F, 22.1, 22.5
- CNc1c(Br)c(C(Nc2nc[nH]n2)OC)c2nn[nH]c2c1F: CNc1c(Br)c(C(N=c2[nH]cn[nH]2)OC)c2nn[nH]c2c1F, 9.0, 9.4
- CNc1c(Br)c(C(Nc2nc[nH]n2)OC)c2nn[nH]c2c1F: CNc1c(Br)c(C(N=c2nc[nH][nH]2)OC)c2n[nH]nc2c1F, 27.7, 28.1
- CNc1c(Br)c(C(Nc2nc[nH]n2)OC)c2nn[nH]c2c1F: CNc1c(Br)c(C(N=c2[nH]cn[nH]2)OC)c2[nH]nnc2c1F, 7.6, 7.7
- COC(=O)CC(=O)ON=COc1ccccc1: COC(O)=CC(=O)ON=COc1ccccc1, 10.1, 11.0
- COC(=O)CC(=O)ON=COc1ccccc1: COC(=O)C=C(O)ON=COc1ccccc1, 7.5, 8.0
- CC(=O)COC(=O)C(O)CO: C=C(O)COC(O)C(=O)CO, 27.5, 27.4
- CC(=O)COC(=O)C(O)CO: CC(=O)COC(O)C(=O)CO, 13.7, 13.4
- CC(=O)COC(=O)C(O)CO: CC(O)=COC(=O)C(O)CO, 10.3, 9.7
- CC(=O)COC(=O)C(O)CO: CC(O)=COC(O)=C(O)CO, 37.1, 36.4
- Oc1cc(Cl)[nH]n1: O=c1cc(Cl)[nH][nH]1, 6.1, 6.4
- Oc1cc(Cl)[nH]n1: OC1=NN=C(Cl)C1, 13.1, 13.1
- Oc1cc(Cl)[nH]n1: Oc1cc(Cl)n[nH]1, 2.4, 2.2
- Oc1cc(Cl)[nH]n1: O=C1CC(Cl)=NN1, -0.3, -0.7